# Computed reaction thermochemistry (isolated molecules, 298.15 K, from a machine-learned potential, ±3 kJ/mol)

reaction: heat of reaction (kJ/mol) | ΔG (kJ/mol)
CC(=O)OC=S + CCCO -> CC(=O)OC(=S)CCO + C: -29.3 | -16.6
CC(=O)OC(=S)C(Cl)CO + Cl -> CC(=O)OC(=S)CCO + ClCl: 111.1 | 108.0
CSc1cc(Cl)c2ccc(C=O)cc2n1 + Cl -> CSc1ccc2ccc(C=O)cc2n1 + ClCl: 120.1 | 118.0
CN=Cc1ccc2ccc(SC)nc2c1 + O -> CSc1ccc2ccc(C=O)cc2n1 + CN: 23.2 | 17.8